Reaction enthalpies from bond strengths (calculated, isolated molecules, 298.15 K, bond dissociation enthalpies in kcal/mol, ±0.5 kcal/mol)

C[N+]([O-])=CBr + ammonia (N) -> NBr + C=[N+](C)[O-]: ΔH 22.2 kcal/mol
  broken: Br-C in C[N+]([O-])=CBr 81.5, N-H in ammonia (N) 107.2
  formed: Br-N in NBr 52.1, C-H in C=[N+](C)[O-] 114.4

CC(=O)CSCBr + hydrogen peroxide (OO) -> acetic acid (CC(=O)O) + OCSCBr: ΔH -71.1 kcal/mol
  broken: C-C in CC(=O)CSCBr 77.4, O-O in hydrogen peroxide (OO) 50.1
  formed: C-O in acetic acid (CC(=O)O) 109.3, C-O in OCSCBr 89.3

NC(=O)COC(=O)C(N)C(N)=O + hydrogen sulfide (S) -> NC(=O)COC(=O)C(N)S + formamide (NC=O): ΔH 13.2 kcal/mol
  broken: C-C in NC(=O)COC(=O)C(N)C(N)=O 72.7, S-H in hydrogen sulfide (S) 90.9
  formed: C-S in NC(=O)COC(=O)C(N)S 56.6, C-H in formamide (NC=O) 93.8